**Geometry, calculated (gas phase, Å, at the energy minimum)**

**C[C@@H](O)CC(=O)CS(C)(=O)=O, C6H12O4S**

Rotational constants (GHz): 2.138, 0.484, 0.447

23
C[C@@H](O)CC(=O)CS(C)(=O)=O
C -0.3817 2.6392 -2.1545
C -0.2809 1.1667 -1.8297
O 0.3821 0.5412 -2.9171
C 0.4769 0.9372 -0.5314
C 0.5838 -0.5120 -0.1535
O 0.2072 -1.4202 -0.8671
C 1.1659 -0.8264 1.2114
S -0.1393 -0.9971 2.4221
C -0.9513 -2.4909 1.9583
O 0.4816 -1.1895 3.6963
O -1.0468 0.0952 2.2165
H 0.6148 3.0610 -2.2826
H -0.8917 3.1771 -1.3567
H -0.9335 2.7776 -3.0811
H -1.2859 0.7461 -1.7193
H 0.3439 -0.4054 -2.7516
H 1.4931 1.3369 -0.6161
H -0.0010 1.4538 0.3058
H 1.7288 -1.7567 1.1914
H 1.7804 -0.0165 1.6029
H -1.8046 -2.5744 2.6275
H -1.2737 -2.4203 0.9239
H -0.2682 -3.3225 2.1044

**C[C@@H](O)CC(=O)C[S@@](C)=O, C6H12O3S**

Rotational constants (GHz): 1.890, 0.784, 0.637

22
C[C@@H](O)CC(=O)C[S@@](C)=O
C 0.6488 -2.2500 -2.1472
C 0.4263 -1.0416 -1.2619
O -0.5411 -0.2159 -1.8829
C -0.0448 -1.4910 0.1306
C -0.1360 -0.3742 1.1357
O 0.6499 -0.2695 2.0540
C -1.2715 0.6311 0.9998
S -0.7386 2.2960 0.5005
C 0.3095 2.7053 1.8891
O 0.1757 2.1365 -0.6684
H -0.2887 -2.7909 -2.2756
H 0.9948 -1.9286 -3.1267
H 1.3863 -2.9241 -1.7137
H 1.3643 -0.4898 -1.1507
H -0.3128 0.7026 -1.6715
H 0.6499 -2.2260 0.5349
H -1.0293 -1.9503 0.0101
H -1.9883 0.3311 0.2386
H -1.7697 0.7515 1.9626
H 1.1151 1.9817 1.9669
H 0.6905 3.7017 1.6788
H -0.2907 2.7144 2.7969

**C[C@@H](O)CC(=O)C[S@](C)=O, C6H12O3S**

Rotational constants (GHz): 1.792, 0.796, 0.666

22
C[C@@H](O)CC(=O)C[S@](C)=O
C 0.2887 3.0970 0.1850
C -0.0206 1.6170 0.0944
O -0.7681 1.3932 -1.0817
C 1.2787 0.8043 0.0601
C 1.0653 -0.6801 -0.0592
O 1.5116 -1.3367 -0.9744
C 0.2870 -1.3815 1.0467
S -1.3962 -1.9068 0.6015
C -1.0195 -2.9292 -0.8168
O -2.1236 -0.7158 0.0829
H -0.6370 3.6648 0.2389
H 0.8329 3.4123 -0.7047
H 0.8937 3.3203 1.0634
H -0.6138 1.3185 0.9654
H -1.3661 0.6534 -0.8971
H 1.8400 0.9883 0.9822
H 1.8808 1.1205 -0.7903
H 0.8124 -2.2939 1.3304
H 0.1490 -0.7520 1.9248
H -1.9815 -3.3005 -1.1619
H -0.3838 -3.7557 -0.5054
H -0.5298 -2.3374 -1.5844

**C[C@@H](O)CC(=O)C[Si](C)(C)C, C8H18O2Si**

Rotational constants (GHz): 1.689, 0.476, 0.460

29
C[C@@H](O)CC(=O)C[Si](C)(C)C
C -1.1322 3.7176 -1.0337
C -0.1504 2.6028 -1.3127
O 0.9560 2.7888 -0.4428
C -0.7797 1.2377 -1.0871
C 0.1875 0.0905 -1.2803
O 1.3285 0.2838 -1.6670
C -0.2977 -1.2738 -0.9213
Si 0.2907 -1.7646 0.8186
C 2.1421 -1.9472 0.7766
C -0.2034 -0.4417 2.0388
C -0.5297 -3.3839 1.2484
H -2.0096 3.6292 -1.6736
H -0.6640 4.6831 -1.2115
H -1.4528 3.6776 0.0071
H 0.1897 2.6626 -2.3513
H 1.6149 2.1443 -0.7217
H -1.1877 1.1772 -0.0741
H -1.6212 1.0812 -1.7692
H 0.1283 -2.0011 -1.6141
H -1.3868 -1.3300 -0.9580
H 2.5365 -2.1594 1.7713
H 2.6111 -1.0347 0.4086
H 2.4405 -2.7611 0.1149
H 0.0838 -0.7372 3.0494
H 0.2857 0.5093 1.8207
H -1.2819 -0.2750 2.0393
H -1.6165 -3.2919 1.2528
H -0.2205 -3.7216 2.2387
H -0.2612 -4.1624 0.5332

**CCC(=O)C[C@@H](O)C(=O)O, C6H10O4**

Rotational constants (GHz): 2.229, 0.841, 0.767

20
CCC(=O)C[C@@H](O)C(=O)O
C 1.7323 -1.7674 -1.7246
C 0.7016 -1.6941 -0.6151
C 0.5677 -0.3292 -0.0049
O 1.1456 0.6447 -0.4544
C -0.3244 -0.1970 1.2106
C -0.9768 1.1742 1.2837
O -0.0484 2.2335 1.4196
C -1.8806 1.3913 0.0662
O -2.5032 0.5050 -0.4525
O -1.9417 2.6577 -0.3490
H 1.4784 -1.0820 -2.5294
H 2.7186 -1.4921 -1.3571
H 1.7835 -2.7756 -2.1297
H 0.9179 -2.3978 0.1937
H -0.2968 -1.9618 -0.9742
H -1.0898 -0.9701 1.1972
H 0.2944 -0.3490 2.0980
H -1.6270 1.2183 2.1588
H 0.6503 2.0399 0.7752
H -1.3017 3.1514 0.1879

**CCC(=O)C[C@@H](O)C(C)C, C8H16O2**

Rotational constants (GHz): 3.005, 0.600, 0.527

26
CCC(=O)C[C@@H](O)C(C)C
C -0.9163 -3.4053 2.2857
C 0.0639 -2.5282 1.5304
C -0.5397 -1.2334 1.0411
O -1.7007 -0.9494 1.2627
C 0.3788 -0.3124 0.2690
C -0.3215 0.9186 -0.2887
O -0.8965 1.6667 0.7700
C 0.6212 1.8487 -1.0430
C 1.3148 1.1414 -2.2021
C -0.1382 3.0675 -1.5532
H -1.7603 -3.6719 1.6536
H -1.3114 -2.8853 3.1551
H -0.4308 -4.3203 2.6187
H 0.9267 -2.2674 2.1496
H 0.4776 -3.0481 0.6625
H 0.8446 -0.9014 -0.5239
H 1.1850 -0.0003 0.9406
H -1.1097 0.5909 -0.9802
H -1.5469 1.0850 1.1773
H 1.3766 2.1850 -0.3256
H 1.9907 0.3537 -1.8726
H 1.9014 1.8564 -2.7779
H 0.5795 0.6991 -2.8778
H 0.5420 3.7561 -2.0543
H -0.6327 3.5913 -0.7403
H -0.8980 2.7632 -2.2766